Calculated isomers (gas phase, 298.15 K)

C9H14F4OS (±0.2 kcal/mol):

isomer: enthalpy above the lowest of these (kcal/mol)
- CC(C)(COC(F)(F)F)[C@H]1CCS[C@H]1F: 0.0
- CC(C)(COC(F)(F)F)[C@H]1CCS[C@@H]1F: 1.0

C8H18N2O2Si (±0.2 kcal/mol):

- C[Si](C)(C)N(N)[C@@H]1C[C@H](C(=O)O)C1: 0.0
- C[Si](C)(C)N(N)[C@@H]1C[C@@H](C(=O)O)C1: 1.0

C10H19N3O (±0.2 kcal/mol):

- CN[C@H]1[C@H](C#N)CCCN[C@H]1COC: 0.0
- CN[C@@H]1[C@@H](C#N)CCCN[C@H]1COC: 0.2
- CN[C@H]1[C@@H](C#N)CCCN[C@@H]1COC: 1.3
- CN[C@H]1[C@@H](C#N)CCCN[C@H]1COC: 1.7

C11H12N2O2 (±0.7 kcal/mol):

- NC(=O)CC(=O)/C=C/c1ccc(N)cc1: 0.0
- CC(=O)[C@](N)(O)Cc1ccc(C#N)cc1: 7.4
- N#Cc1ccc(CC(=O)[C@H](O)CN)cc1: 16.2
- CC(=O)C[C@](O)(C#N)Cc1ccncc1: 18.0
- N[C@](O)(Cc1ccco1)c1ccncc1: 22.2
- N#Cc1ccc(C[C@](N)(O)[C@H]2CO2)cc1: 34.7
- NCC=C=CCc1ccc([N+](=O)[O-])cc1: 109.7
- CN(C)C=C=Cc1ccc([N+](=O)[O-])cc1: 113.8

C8H16O2Si (±0.2 kcal/mol):

- COC(=O)[C@H]1C[C@@H]1[Si](C)(C)C: 0.0
- COC(=O)[C@H]1C[C@H]1[Si](C)(C)C: 1.0

C5H5F2N (±0.4 kcal/mol):

- N#CC/C=C/C(F)F: 0.0
- N#C[C@H]1C[C@@H]1C(F)F: 4.4

C8H8N4O3 (±0.2 kcal/mol):

- NC(=O)/C=C/[C@H]1OCc2nncnc2O1: 0.0
- NC(=O)/C=C\[C@H]1OCc2nncnc2O1: 0.9

C15H22BrF3OS (±0.3 kcal/mol):

- C[C@H]1C[C@H](OC(F)(F)F)S[C@@H]2CCC[C@H]3CC[C@@H](Br)C[C@@]312: 0.0
- C[C@H]1C[C@H](OC(F)(F)F)S[C@H]2CCC[C@@H]3CC[C@H](Br)C[C@]312: 4.5
- C[C@H]1C[C@H](OC(F)(F)F)S[C@H]2CCC[C@H]3CC[C@H](Br)C[C@@]312: 5.8
- C[C@H]1C[C@H](OC(F)(F)F)S[C@@H]2CCC[C@H]3CC[C@@H](Br)C[C@]312: 13.0